Calculated conformers (isolated molecules, atoms numbered as in the SMILES, hydrogens last, ±0.4 kJ/mol):

O=S(=O)(Nc1ncn[nH]1)c1nnco1

| conformer | shape | ΔE (kJ/mol) |
| --- | --- | --- |
| 1 | O1-S2-N4-C5 -40°; S2-N4-C5-N6 -153°; O1-S2-C10-N11 124°; hydrogen bond N9-H···O1 2.22 Å | 0.0 |
| 2 | O1-S2-N4-C5 -46°; S2-N4-C5-N6 -148°; O1-S2-C10-N11 15°; hydrogen bond N9-H···O1 2.24 Å | 0.7 |
| 3 | O1-S2-N4-C5 -22°; S2-N4-C5-N6 120°; O1-S2-C10-N11 76°; hydrogen bond N9-H···N11 2.16 Å | 4.5 |

COc1ccc(/C=C/C=N\C(N)=O)cc1

| conformer | shape | ΔE (kJ/mol) |
| --- | --- | --- |
| 1 | C1-O2-C3-C4 1°; C5-C6-C7-C8 -178°; C7-C8-C9-N10 -177°; C9-N10-C11-N12 130°; N10-C11-N12-H24 168° | 0.0 |
| 2 | C1-O2-C3-C4 180°; C5-C6-C7-C8 -173°; C7-C8-C9-N10 -177°; C9-N10-C11-N12 128°; N10-C11-N12-H24 167° | 0.4 |

COc1ccc(/C=C\C=N/C(N)=O)cc1

| conformer | shape | ΔE (kJ/mol) |
| --- | --- | --- |
| 1 | C1-O2-C3-C4 -179°; C5-C6-C7-C8 -145°; C7-C8-C9-N10 -170°; C9-N10-C11-N12 -128°; N10-C11-N12-H24 -167° | 0.0 |
| 2 | C1-O2-C3-C4 0°; C5-C6-C7-C8 -145°; C7-C8-C9-N10 -173°; C9-N10-C11-N12 -126°; N10-C11-N12-H24 -15° | 0.7 |
| 3 | C1-O2-C3-C4 1°; C5-C6-C7-C8 -38°; C7-C8-C9-N10 169°; C9-N10-C11-N12 -120°; N10-C11-N12-H24 -17° | 1.1 |
| 4 | C1-O2-C3-C4 -1°; C5-C6-C7-C8 -145°; C7-C8-C9-N10 -170°; C9-N10-C11-N12 117°; N10-C11-N12-H24 17° | 1.4 |

CC(=O)N[C@H]1C[C@H](C(C)(C)C)OC1=O

| conformer | shape | ΔE (kJ/mol) |
| --- | --- | --- |
| 1 | C1-C2-N4-C5 170°; C2-N4-C5-C6 75°; C6-C7-C8-C9 68° | 0.0 |
| 2 | C1-C2-N4-C5 172°; C2-N4-C5-C6 74°; C6-C7-C8-C9 69° | 0.8 |
| 3 | C1-C2-N4-C5 -173°; C2-N4-C5-C6 -65°; C6-C7-C8-C9 -61° | 7.2 |
| 4 | C1-C2-N4-C5 170°; C2-N4-C5-C6 75°; C6-C7-C8-C9 60° | 9.4 |

CC(C)(C)[C@H]1CCCC[C@H]1c1ccccc1

| conformer | shape | ΔE (kJ/mol) |
| --- | --- | --- |
| 1 | C1-C2-C5-C6 -56°; C9-C10-C11-C12 -109°; C2 on C5 equatorial; C11 on C10 axial | 0.0 |
| 2 | C1-C2-C5-C6 153°; C9-C10-C11-C12 22°; C2 on C5 axial; C11 on C10 equatorial | 11.8 |
| 3 | C1-C2-C5-C6 65°; C9-C10-C11-C12 -119° | 19.8 |